**Tautomeric equilibria (calculated, isolated molecules, 298.15 K, ±0.5 kcal/mol)**

tautomer A               tautomer B               ΔH (A to B) (kcal/mol)  ΔG (A to B) (kcal/mol)  B at equilibrium (%)
N=C(O)CNC(O)=NCc1ccccc1  NC(=O)CNC(=O)NCc1ccccc1  -29.8                   -29.7                   >99
NC(O)=CNC(O)=NCc1ccccc1  NC(=O)CNC(=O)NCc1ccccc1  -41.3                   -40.7                   >99
N=C(O)CNC(=O)NCc1ccccc1  NC(=O)CNC(=O)NCc1ccccc1  -11.9                   -12.0                   >99
N=C(O)CN=C(O)NCc1ccccc1  NC(=O)CNC(=O)NCc1ccccc1  -28.8                   -29.1                   >99
NCCNC(O)=NCC(=O)O        NCCNC(=O)NCC(=O)O        -18.9                   -18.3                   >99
NCCN=C(O)NCC(=O)O        NCCNC(=O)NCC(=O)O        -14.2                   -13.6                   >99
NCCNC(=O)NC=C(O)O        NCCNC(=O)NCC(=O)O        -21.2                   -21.1                   >99
NCCN=C(O)NC=C(O)O        NCCNC(=O)NCC(=O)O        -31.3                   -31.6                   >99
NCCNC(=O)NC=C(N)O        NCCNC(=O)NCC(N)=O        -23.5                   -23.0                   >99
NCCNC(O)=NCC(N)=O        NCCNC(=O)NCC(N)=O        -15.4                   -15.0                   >99
N=C(O)CNC(O)=NCCN        NCCNC(=O)NCC(N)=O        -26.3                   -26.0                   >99
NCCN=C(O)NC=C(N)O        NCCNC(=O)NCC(N)=O        -40.6                   -40.4                   >99
NCCN=C(O)NCCN            NCCNC(=O)NCCN            -13.6                   -14.3                   >99
NCCNC(O)=NCCO            NCCNC(=O)NCCO            -17.5                   -16.3                   >99
NCCN=C(O)NCCO            NCCNC(=O)NCCO            -13.8                   -12.5                   >99
NCCNC(O)=NCCl            NCCNC(=O)NCCl            -15.1                   -15.5                   >99
NCCN=C(O)NCCl            NCCNC(=O)NCCl            -12.3                   -13.7                   >99
NCCN=C(O)NCF             NCCNC(=O)NCF             -12.2                   -13.2                   >99
NCCNC(O)=NCF             NCCNC(=O)NCF             -15.4                   -15.7                   >99
NCCNC(O)=NCN             NCCNC(=O)NCN             -13.4                   -13.2                   >99
NCCN=C(O)NCN             NCCNC(=O)NCN             -13.8                   -14.1                   >99
NCCN=C(O)NCO             NCCNC(=O)NCO             -11.8                   -12.9                   >99
NCCNC(O)=NCO             NCCNC(=O)NCO             -16.3                   -16.6                   >99
NCCN=C(O)NCS             NCCNC(=O)NCS             -13.8                   -14.2                   >99
NCCNC(O)=NCS             NCCNC(=O)NCS             -14.7                   -14.7                   >99
NCNC(O)=NCC(N)=O         NCNC(=O)NCC(N)=O         -15.8                   -15.5                   >99
N=C(O)CNC(O)=NCN         NCNC(=O)NCC(N)=O         -26.5                   -26.2                   >99
NCN=C(O)NCC(N)=O         NCNC(=O)NCC(N)=O         -15.1                   -14.7                   >99
NCNC(O)=NC=C(N)O         NCNC(=O)NCC(N)=O         -36.2                   -35.4                   >99
NCN=C(O)NCC=O            NCNC(=O)NCC=O            -11.7                   -12.0                   >99
NCNC(O)=NCC=O            NCNC(=O)NCC=O            -14.2                   -14.2                   >99
NCN=C(O)NC=CO            NCNC(=O)NCC=O            -18.3                   -17.9                   >99
NCNC(O)=NC=CO            NCNC(=O)NCC=O            -19.3                   -18.9                   >99